Calculated isomers (gas phase, 298.15 K)

C14H29B2NO5S (±0.3 kcal/mol):

| isomer | enthalpy above the lowest of these (kcal/mol) |
| --- | --- |
| OC[C@@H](B(O)O)C1(CCCOB(O)[C@@H]2NCCS2)CCCCC1 | 0.0 |
| OC[C@@H](B(O)O)C1(CCCOB(O)[C@H]2NCCS2)CCCCC1 | 4.1 |

C5H9NO (±0.17 kcal/mol):

| isomer | enthalpy above the lowest of these (kcal/mol) |
| --- | --- |
| C/C(=N\O)C1CC1 | 0.0 |
| C/C(=N/O)C1CC1 | 0.6 |

C8H13NO (±0.2 kcal/mol):

| isomer | enthalpy above the lowest of these (kcal/mol) |
| --- | --- |
| C=CCC(=O)/C=C/CCN | 0.0 |
| C=CCC(=O)/C=C\CCN | 1.3 |

C10H15F5O2S (±0.3 kcal/mol):

| isomer | enthalpy above the lowest of these (kcal/mol) |
| --- | --- |
| CC[C@@H]1C[C@H](C(F)F)C[C@](OC)(OC(F)(F)F)S1 | 0.0 |
| CC[C@@H]1C[C@H](C(F)F)C[C@@](OC)(OC(F)(F)F)S1 | 1.2 |
| CC[C@@H]1C[C@@H](C(F)F)C[C@](OC)(OC(F)(F)F)S1 | 2.5 |
| CC[C@@H]1C[C@@H](C(F)F)C[C@@](OC)(OC(F)(F)F)S1 | 2.7 |

C13H24Cl2N2O3 (±0.3 kcal/mol):

| isomer | enthalpy above the lowest of these (kcal/mol) |
| --- | --- |
| NC[C@@H]1C[C@@H](O)OC[C@H](Cl)[C@@H]2N(CCO)CCC[C@]12Cl | 0.0 |
| NC[C@@H]1C[C@H](O)OC[C@@H](Cl)[C@H]2N(CCO)CCC[C@@]12Cl | 0.5 |
| NC[C@@H]1C[C@@H](O)OC[C@@H](Cl)[C@H]2N(CCO)CCC[C@]12Cl | 1.7 |
| NC[C@@H]1C[C@@H](O)OC[C@H](Cl)[C@H]2N(CCO)CCC[C@]12Cl | 2.0 |

C8H14N4O3S2 (±0.3 kcal/mol):

| isomer | enthalpy above the lowest of these (kcal/mol) |
| --- | --- |
| C[C@@]1(S(N)(=O)=O)CCC[C@@H](Sc2cn[nH]n2)O1 | 0.0 |
| C[C@@]1(S(N)(=O)=O)CCC[C@H](Sc2cn[nH]n2)O1 | 2.5 |

C3H9O4P (±0.4 kcal/mol):

| isomer | enthalpy above the lowest of these (kcal/mol) |
| --- | --- |
| O=P(O)(O)CCCO | 0.0 |
| COP(OC)OCO | 56.2 |

C7H8N6O7S2 (±0.3 kcal/mol):

| isomer | enthalpy above the lowest of these (kcal/mol) |
| --- | --- |
| COC#CN(/C(=C/C(N)=O)S(N)(=O)=O)S(=O)(=O)c1nnon1 | 0.0 |
| COC#CN(/C(=C\C(N)=O)S(N)(=O)=O)S(=O)(=O)c1nnon1 | 1.8 |